**Reaction enthalpies from bond strengths (computed, gas phase, 298.15 K, bond dissociation enthalpies in kJ/mol, machine-learned potential, ±2 kJ/mol)**

CCC(C)CC=O + chloromethane (CCl) -> methane (C) + CC(CC=O)CCCl
Broken: H-C in CCC(C)CC=O 420.8, C-Cl in chloromethane (CCl) 349.7
Formed: H-C in methane (C) 438.0, C-Cl in CC(CC=O)CCCl 351.7
ΔH = 770.5 - 789.7 = -19.2 kJ/mol